Bond lengths and angles (computed, gas phase, atoms numbered as in the SMILES, hydrogens last)

**O=Cc1c[nH]c2cc(F)ccc12**

bond	length (Å)
O1=C2	1.215
C2-C3	1.450
C3:C4	1.375
C4:N5	1.365
N5:C6	1.381
C6:C7	1.394
C7:C8	1.377
C8-F9	1.345
C8:C10	1.398
C10:C11	1.383
C11:C12	1.400
C12:C3	1.440
C12:C6	1.407

angle	value (degrees)
O1-C2-C3	124.3
C2-C3-C4	124.7
C2-C3-C12	128.5
C4-C3-C12	106.8
C3-C4-N5	109.5
C4-N5-C6	109.4
N5-C6-C7	129.6
N5-C6-C12	107.6
C7-C6-C12	122.8
C6-C7-C8	115.3
C7-C8-F9	118.2
C7-C8-C10	123.9
F9-C8-C10	117.9
C8-C10-C11	119.8

**O=Cc1ccc2c(-c3ccccc3)c[nH]c2c1**

bond	length (Å)
O1=C2	1.212
C2-C3	1.474
C3:C4	1.408
C4:C5	1.381
C5:C6	1.403
C6:C7	1.438
C7-C8	1.467
C8:C9	1.398
C9:C10	1.389
C10:C11	1.391
C11:C12	1.391
C12:C13	1.390
C7:C14	1.372
C14:N15	1.372
N15:C16	1.373
C16:C17	1.387
C17:C3	1.389
C16:C6	1.417
C13:C8	1.398

angle	value (degrees)
O1-C2-C3	124.7
C2-C3-C4	119.0
C2-C3-C17	119.7
C4-C3-C17	121.3
C3-C4-C5	121.3
C4-C5-C6	118.6
C5-C6-C7	133.8
C5-C6-C16	119.0
C7-C6-C16	107.1
C6-C7-C8	127.7
C6-C7-C14	106.2
C8-C7-C14	126.1
C7-C8-C9	120.7
C7-C8-C13	120.8

**O=Cc1ccc2c(Cc3ccccc3)c[nH]c2c1**

bond	length (Å)
O1=C2	1.212
C2-C3	1.473
C3:C4	1.408
C4:C5	1.382
C5:C6	1.402
C6:C7	1.435
C7-C8	1.495
C8-C9	1.513
C9:C10	1.393
C10:C11	1.392
C11:C12	1.389
C12:C13	1.391
C13:C14	1.389
C7:C15	1.368
C15:N16	1.376
N16:C17	1.373
C17:C18	1.387
C18:C3	1.390
C17:C6	1.416
C14:C9	1.395

angle	value (degrees)
O1-C2-C3	124.7
C2-C3-C4	118.9
C2-C3-C18	119.6
C4-C3-C18	121.4
C3-C4-C5	121.2
C4-C5-C6	118.4
C5-C6-C7	133.4
C5-C6-C17	119.4
C7-C6-C17	107.3
C6-C7-C8	126.7
C6-C7-C15	106.2
C8-C7-C15	127.1
C7-C8-C9	113.7
C8-C9-C10	120.4

**O=[N+]([O-])c1c[nH]c2cc(-c3ccccc3)ccc12**

bond	length (Å)
O1=N2	1.227
N2-O3	1.227
N2-C4	1.425
C4:C5	1.370
C5:N6	1.360
N6:C7	1.382
C7:C8	1.392
C8:C9	1.389
C9-C10	1.479
C10:C11	1.397
C11:C12	1.389
C12:C13	1.390
C13:C14	1.391
C14:C15	1.389
C9:C16	1.413
C16:C17	1.381
C17:C18	1.400
C18:C4	1.431
C18:C7	1.408
C15:C10	1.398

angle	value (degrees)
O1-N2-O3	124.8
O1-N2-C4	117.3
O3-N2-C4	118.0
N2-C4-C5	123.6
N2-C4-C18	127.5
C5-C4-C18	108.9
C4-C5-N6	108.0
C5-N6-C7	109.9
N6-C7-C8	129.4
N6-C7-C18	107.9
C8-C7-C18	122.7
C7-C8-C9	117.8
C8-C9-C10	120.2
C8-C9-C16	119.7

**O=[N+]([O-])c1ccc2c(S)c[nH]c2c1**

bond	length (Å)
O1=N2	1.224
N2-O3	1.222
N2-C4	1.466
C4:C5	1.402
C5:C6	1.380
C6:C7	1.400
C7:C8	1.433
C8-S9	1.753
C8:C10	1.371
C10:N11	1.370
N11:C12	1.375
C12:C13	1.390
C13:C4	1.381
C12:C7	1.412

angle	value (degrees)
O1-N2-O3	124.5
O1-N2-C4	117.7
O3-N2-C4	117.7
N2-C4-C5	118.5
N2-C4-C13	117.8
C5-C4-C13	123.8
C4-C5-C6	119.5
C5-C6-C7	118.9
C6-C7-C8	133.6
C6-C7-C12	119.6
C8-C7-C12	106.8
C7-C8-S9	127.5
C7-C8-C10	106.8
S9-C8-C10	125.6

**O=[N+]([O-])c1ccc2cc[nH]c2c1**

bond	length (Å)
O1=N2	1.224
N2-O3	1.222
N2-C4	1.465
C4:C5	1.402
C5:C6	1.380
C6:C7	1.403
C7:C8	1.429
C8:C9	1.367
C9:N10	1.374
N10:C11	1.372
C11:C12	1.390
C12:C4	1.381
C11:C7	1.415

angle	value (degrees)
O1-N2-O3	124.4
O1-N2-C4	117.8
O3-N2-C4	117.8
N2-C4-C5	118.5
N2-C4-C12	117.8
C5-C4-C12	123.7
C4-C5-C6	119.5
C5-C6-C7	119.2
C6-C7-C8	134.0
C6-C7-C11	119.1
C8-C7-C11	106.9
C7-C8-C9	106.8
C8-C9-N10	109.8
C9-N10-C11	109.1